Calculated conformers (isolated molecules, atoms numbered as in the SMILES, hydrogens last, ±0.4 kJ/mol)

**FC(F)[C@@H]1C[C@H]2OCCC[C@H]2CN1**

conformer,shape,ΔE (kJ/mol)
1,F1-C2-C4-C5 60°; C2 on C4 equatorial; O7 on C6 axial; C10 on C11 equatorial; C5 on C6 equatorial; C12 on C11 axial,0.0
2,F1-C2-C4-C5 -174°; C2 on C4 equatorial; O7 on C6 axial; C10 on C11 equatorial; C5 on C6 equatorial; C12 on C11 axial,7.7
3,F1-C2-C4-C5 -52°; C2 on C4 equatorial; O7 on C6 axial; C10 on C11 equatorial; C5 on C6 equatorial; C12 on C11 axial,11.3
4,F1-C2-C4-C5 60°,23.4
5,F1-C2-C4-C5 -173°,31.1

**CN(CC#N)c1cccnc1**

conformer,shape,ΔE (kJ/mol)
1,C1-N2-C3-C4 -63°; C1-N2-C6-C7 8°,0.0
2,C1-N2-C3-C4 -75°; C1-N2-C6-C7 158°,0.8
3,C1-N2-C3-C4 72°; C1-N2-C6-C7 23°,1.4
4,C1-N2-C3-C4 67°; C1-N2-C6-C7 5°,5.5
5,C1-N2-C3-C4 -67°; C1-N2-C6-C7 173°,5.6